Calculated conformers (gas phase, atoms numbered as in the SMILES, hydrogens last, machine-learned potential, ±0.1 kcal/mol):

C/C(=C/C(N)=O)c1cccs1

conformer	shape	relative energy (kcal/mol)
1	C2-C3-C4-N5 -57°; C3-C4-N5-H16 18°; C1-C2-C7-C8 137°	0.00
2	C2-C3-C4-N5 -48°; C3-C4-N5-H16 18°; C1-C2-C7-C8 133°	0.03
3	C2-C3-C4-N5 151°; C3-C4-N5-H16 -172°; C1-C2-C7-C8 -154°	0.94
4	C2-C3-C4-N5 179°; C3-C4-N5-H16 7°; C1-C2-C7-C8 -177°	1.24

C/C(=C\C(N)=O)c1cccs1

conformer	shape	relative energy (kcal/mol)
1	C2-C3-C4-N5 176°; C3-C4-N5-H16 -12°; C1-C2-C7-C8 154°	0.00
2	C2-C3-C4-N5 42°; C3-C4-N5-H16 19°; C1-C2-C7-C8 -156°	2.19
3	C2-C3-C4-N5 45°; C3-C4-N5-H16 170°; C1-C2-C7-C8 154°	2.21

CC(=O)N[C@@H]1CCC[C@H]2CC[C@@]21O

conformer	shape	relative energy (kcal/mol)
1	C1-C2-N4-C5 175°; C2-N4-C5-C6 -157°; C11-C12-O13-H30 -61°; N4 on C5 axial; C10 on C9 equatorial; C11 on C12 equatorial; O13 on C12 axial	0.00
2	C1-C2-N4-C5 178°; C2-N4-C5-C6 -157°; C11-C12-O13-H30 -62°; N4 on C5 axial; C10 on C9 equatorial; C11 on C12 equatorial; O13 on C12 axial	0.03
3	C1-C2-N4-C5 174°; C2-N4-C5-C6 -154°; C11-C12-O13-H30 -62°; N4 on C5 axial; C10 on C9 equatorial; C11 on C12 equatorial; O13 on C12 axial	0.22
4	C1-C2-N4-C5 180°; C2-N4-C5-C6 -167°; C11-C12-O13-H30 -70°	2.37
5	C1-C2-N4-C5 11°; C2-N4-C5-C6 -158°; C11-C12-O13-H30 -59°; N4 on C5 axial; C10 on C9 equatorial; C11 on C12 equatorial; O13 on C12 axial	2.65

CC(=O)N[C@@H]1CCC[C@H]2CC[C@]21O

conformer	shape	relative energy (kcal/mol)
1	C1-C2-N4-C5 178°; C2-N4-C5-C6 -83°; C11-C12-O13-H30 -55°	0.00
2	C1-C2-N4-C5 179°; C2-N4-C5-C6 -80°; C11-C12-O13-H30 -156°	1.11
3	C1-C2-N4-C5 175°; C2-N4-C5-C6 -134°; C11-C12-O13-H30 73°; N4 on C5 equatorial; C10 on C9 axial; C11 on C12 axial; O13 on C12 axial	1.44
4	C1-C2-N4-C5 -175°; C2-N4-C5-C6 64°; C11-C12-O13-H30 104°; hydrogen bond O13-H···O3 1.76 Å	2.80